## Computed isomers (isolated molecules, 298.15 K, from a machine-learned potential, ±0.9 kJ/mol)

### C4H6N4O2S

isomer,relative enthalpy (kJ/mol)
CON(/C=C\O)c1nnsn1,0.0
CON(/C=C/O)c1nnsn1,13.0

### C5H4F3NO2

isomer,relative enthalpy (kJ/mol)
N#CC[C@H]1O[C@H]1OC(F)(F)F,0.0
N#CC[C@H]1O[C@@H]1OC(F)(F)F,1.7